Computed bond strengths (isolated molecules, 298.15 K, some bonds left out, machine-learned potential, ±0.018 eV)

Nc1ccc(COO)cc1

bond,radicals formed,bond dissociation enthalpy (eV)
O-O,Nc1ccc(C[O])cc1 + [OH] (hydroxyl radical),1.958
C-O,[CH2]c1ccc(N)cc1 + [O]O,2.495
O-H,Nc1ccc(CO[O])cc1 + [H] (hydrogen atom),3.727
N-H,[NH]c1ccc(COO)cc1 + [H] (hydrogen atom),3.964
C-N,[NH2] (amino radical) + OOCc1cc[c]cc1,4.538
C-H,Nc1c[c]c(COO)cc1 + [H] (hydrogen atom),4.892
C-H,Nc1[c]cc(COO)cc1 + [H] (hydrogen atom),4.910

O=C(O)CCOO

bond,radicals formed,bond dissociation enthalpy (eV)
O-O,[O]CCC(=O)O + [OH] (hydroxyl radical),1.934
C-O,[CH2]CC(=O)O + [O]O,3.036
O-H,[O]OCCC(=O)O + [H] (hydrogen atom),3.732
C-C,O=[C]O + [CH2]COO,4.056
C-H,O=C(O)[CH]COO + [H] (hydrogen atom),4.160
C-O,O=[C]CCOO + [OH] (hydroxyl radical),4.762
O-H,[O]C(=O)CCOO + [H] (hydrogen atom),4.772

O=C(O)COO

bond,radicals formed,bond dissociation enthalpy (eV)
O-O,[O]CC(=O)O + [OH] (hydroxyl radical),2.038
C-O,[CH2]C(=O)O + [O]O,2.836
O-H,[O]OCC(=O)O + [H] (hydrogen atom),3.923
C-O,O=[C]COO + [OH] (hydroxyl radical),4.756
O-H,[O]C(=O)COO + [H] (hydrogen atom),4.870

O=CCOO

bond,radicals formed,bond dissociation enthalpy (eV)
O-O,[O]CC=O + [OH] (hydroxyl radical),1.974
C-O,[CH2]C=O + [O]O,2.694
C-H,O=C[CH]OO + [H] (hydrogen atom),3.619
O-H,[O]OCC=O + [H] (hydrogen atom),3.832
C-H,O=[C]COO + [H] (hydrogen atom),3.884

OCCCOO

bond,radicals formed,bond dissociation enthalpy (eV)
O-O,[O]CCCO + [OH] (hydroxyl radical),1.971
C-O,[CH2]CCO + [O]O,3.143
O-H,[O]OCCCO + [H] (hydrogen atom),3.727
C-C,[CH2]O + [CH2]COO,3.874
C-H,O[CH]CCOO + [H] (hydrogen atom),4.143
C-O,[OH] (hydroxyl radical) + [CH2]CCOO,4.171
C-H,OC[CH]COO + [H] (hydrogen atom),4.326
O-H,[O]CCCOO + [H] (hydrogen atom),4.569

OCCOO

bond,radicals formed,bond dissociation enthalpy (eV)
O-O,[O]CCO + [OH] (hydroxyl radical),1.926
C-O,[CH2]CO + [O]O,3.098
O-H,[O]OCCO + [H] (hydrogen atom),3.723
C-H,O[CH]COO + [H] (hydrogen atom),4.114
C-O,[OH] (hydroxyl radical) + [CH2]COO,4.160
O-H,[O]CCOO + [H] (hydrogen atom),4.620

OOCBr

bond,radicals formed,bond dissociation enthalpy (eV)
O-O,[OH] (hydroxyl radical) + [O]CBr,1.905
C-O,[O]O + [CH2]Br,3.067
O-H,[O]OCBr + [H] (hydrogen atom),3.938

OOCC1CC1

bond,radicals formed,bond dissociation enthalpy (eV)
O-O,[OH] (hydroxyl radical) + [O]CC1CC1,1.897
C-O,[O]O + [CH2]C1CC1,2.929
O-H,[O]OCC1CC1 + [H] (hydrogen atom),3.696
C-H,OOC[C]1CC1 + [H] (hydrogen atom),4.655
C-H,OOCC1[CH]C1 + [H] (hydrogen atom),4.727